**Computed heats of reaction (isolated molecules, 298.15 K, ±0.6 kcal/mol)**

{"reaction": "CCC1CCCC(SC)N1 + OO -> CCC1CCCC(S(C)=O)N1 + O", "type": "oxidation of the sulfur atom with hydrogen peroxide", "delta_h_kcal_per_mol": -51.2, "gibbs_energy_of_reaction_kcal_per_mol": -49.8}
{"reaction": "C#CCC(C)(C)C#C + ClCl -> C#CC(Cl)C(C)(C)C#C + Cl", "type": "chlorination of a saturated carbon", "delta_h_kcal_per_mol": -25.3, "gibbs_energy_of_reaction_kcal_per_mol": -24.7}
{"reaction": "C1CCCOCCC1 + ClCl -> ClC1CCCCCCO1 + Cl", "type": "chlorination of a saturated carbon", "delta_h_kcal_per_mol": -36.7, "gibbs_energy_of_reaction_kcal_per_mol": -35.9}
{"reaction": "CC(=O)c1ccc2c(C)c[nH]c2c1 + O[N+](=O)[O-] -> CC(=O)c1cc([N+](=O)[O-])c2c(C)c[nH]c2c1 + O", "type": "nitration of the aromatic ring with nitric acid", "delta_h_kcal_per_mol": -28.0, "gibbs_energy_of_reaction_kcal_per_mol": -26.2}
{"reaction": "CC(=CCC#N)C(C)C + ClCl -> CC(=CCC#N)C(C)CCl + Cl", "type": "chlorination of a saturated carbon", "delta_h_kcal_per_mol": -29.0, "gibbs_energy_of_reaction_kcal_per_mol": -28.0}
{"reaction": "NCC(O)CC(=O)O + ClCl -> NCC(O)(Cl)CC(=O)O + Cl", "type": "chlorination of a saturated carbon", "delta_h_kcal_per_mol": -34.9, "gibbs_energy_of_reaction_kcal_per_mol": -33.9}
{"reaction": "CC(O[N+](=O)[O-])c1ccco1 + O[N+](=O)[O-] -> CC(O[N+](=O)[O-])c1occc1[N+](=O)[O-] + O", "type": "nitration of the aromatic ring with nitric acid", "delta_h_kcal_per_mol": -26.3, "gibbs_energy_of_reaction_kcal_per_mol": -24.5}
{"reaction": "CC(=O)CC(Cl)CCN + C -> CCC(Cl)CC(C)=O + CN", "type": "exchange of groups with methane", "delta_h_kcal_per_mol": 4.4, "gibbs_energy_of_reaction_kcal_per_mol": 2.1}
{"reaction": "O=C(O)CC(O)C(O)[SiH3] + ClCl -> O=C(O)C(Cl)C(O)C(O)[SiH3] + Cl", "type": "chlorination of a saturated carbon", "delta_h_kcal_per_mol": -23.5, "gibbs_energy_of_reaction_kcal_per_mol": -23.0}
{"reaction": "NC(=O)CNCC(F)(F)F + O -> N + O=C(O)CNCC(F)(F)F", "type": "hydrolysis of the C(=O)-N bond", "delta_h_kcal_per_mol": 2.6, "gibbs_energy_of_reaction_kcal_per_mol": 2.6}
{"reaction": "C=CCS(=O)(=O)NCN(C)C + Br -> CN(C)CNS(=O)(=O)CCCBr", "type": "addition of hydrogen bromide to the C=C bond", "delta_h_kcal_per_mol": -16.4, "gibbs_energy_of_reaction_kcal_per_mol": -5.1}
{"reaction": "O=C(C[N+](=O)[O-])NCCc1ccccc1 + O -> NCCc1ccccc1 + O=C(O)C[N+](=O)[O-]", "type": "hydrolysis of the C(=O)-N bond", "delta_h_kcal_per_mol": 11.5, "gibbs_energy_of_reaction_kcal_per_mol": 8.7}